Computed conformers (gas phase, atoms numbered as in the SMILES, hydrogens last, ±0.004 eV):

C[C@@]12CCO[C@@H]1[C@H](Cl)[C@@H](C(=O)O)C[C@](C)([N+](=O)[O-])CC2

| conformer | shape | energy above the lowest (eV) |
| --- | --- | --- |
| 1 | C7-C9-C10-O11 28°; C9-C10-O12-H31 -178°; C13-C14-N16-O17 38° | 0.000 |
| 2 | C7-C9-C10-O11 -157°; C9-C10-O12-H31 -179°; C13-C14-N16-O17 48° | 0.076 |
| 3 | C7-C9-C10-O11 61°; C9-C10-O12-H31 -179°; C13-C14-N16-O17 -135° | 0.117 |
| 4 | C7-C9-C10-O11 20°; C9-C10-O12-H31 -2°; C13-C14-N16-O17 -149°; hydrogen bond O12-H···O18 1.88 Å | 0.147 |
| 5 | C7-C9-C10-O11 68°; C9-C10-O12-H31 -179°; C13-C14-N16-O17 -173° | 0.147 |

C[C@@]12CCO[C@@H]1[C@H](Cl)[C@H](C(=O)O)C[C@](C)([N+](=O)[O-])CC2

| conformer | shape | energy above the lowest (eV) |
| --- | --- | --- |
| 1 | C7-C9-C10-O11 -3°; C9-C10-O12-H31 -179°; C13-C14-N16-O17 -132° | 0.000 |
| 2 | C7-C9-C10-O11 128°; C9-C10-O12-H31 4°; C13-C14-N16-O17 39° | 0.131 |
| 3 | C7-C9-C10-O11 -145°; C9-C10-O12-H31 179°; C13-C14-N16-O17 99° | 0.162 |
| 4 | C7-C9-C10-O11 125°; C9-C10-O12-H31 -1°; C13-C14-N16-O17 122°; hydrogen bond O12-H···O5 1.74 Å | 0.193 |

C=Cc1ccccc1C(=O)O

| conformer | shape | energy above the lowest (eV) |
| --- | --- | --- |
| 1 | C1-C2-C3-C4 -36°; C7-C8-C9-O10 169°; C8-C9-O11-H19 179° | 0.000 |
| 2 | C1-C2-C3-C4 -37°; C7-C8-C9-O10 -17°; C8-C9-O11-H19 -178° | 0.044 |
| 3 | C1-C2-C3-C4 -134°; C7-C8-C9-O10 -136°; C8-C9-O11-H19 -176° | 0.150 |
| 4 | C1-C2-C3-C4 -44°; C7-C8-C9-O10 -32°; C8-C9-O11-H19 -1° | 0.176 |

C=CC[C@@]1(C(C)C)COO[C@@H]1[C@@H](NC(C)=O)Nc1cn[nH]n1

| conformer | shape | energy above the lowest (eV) |
| --- | --- | --- |
| 1 | C1-C2-C3-C4 115°; C2-C3-C4-C5 -171°; C3-C4-C5-C6 67°; O10-C11-C12-N13 -61°; C11-C12-N13-C14 -126°; hydrogen bond N13-H···O9 2.28 Å | 0.000 |
| 2 | C1-C2-C3-C4 121°; C2-C3-C4-C5 62°; C3-C4-C5-C6 169°; O10-C11-C12-N13 52°; C11-C12-N13-C14 66°; hydrogen bond N17-H···O16 2.25 Å | 0.090 |
| 3 | C1-C2-C3-C4 -113°; C2-C3-C4-C5 -55°; C3-C4-C5-C6 -52°; O10-C11-C12-N13 37°; C11-C12-N13-C14 63°; hydrogen bond N17-H···O16 2.19 Å | 0.135 |
| 4 | C1-C2-C3-C4 125°; C2-C3-C4-C5 -58°; C3-C4-C5-C6 -52°; O10-C11-C12-N13 51°; C11-C12-N13-C14 67°; hydrogen bond N17-H···O16 2.18 Å | 0.154 |
| 5 | C1-C2-C3-C4 -119°; C2-C3-C4-C5 93°; C3-C4-C5-C6 -53°; O10-C11-C12-N13 17°; C11-C12-N13-C14 -108° | 0.169 |